## Bond lengths and angles of c1csc(-c2ncccc2C2CCC2)c1 (computed, gas phase, atoms numbered as in the SMILES, hydrogens last)

bond     length (Å)
C1:C2    1.367
C2:S3    1.707
S3:C4    1.724
C4-C5    1.469
C5:N6    1.343
N6:C7    1.330
C7:C8    1.386
C8:C9    1.387
C9:C10   1.393
C10-C11  1.502
C11-C12  1.548
C12-C13  1.541
C13-C14  1.542
C4:C15   1.373
C15:C1   1.418
C10:C5   1.410
C14-C11  1.553
C1-H16   1.079
C2-H17   1.077
C7-H18   1.082
C8-H19   1.080
C9-H20   1.081
C11-H21  1.092
C12-H22  1.090
C12-H23  1.088
C13-H24  1.089
C13-H25  1.087
C14-H26  1.086
C14-H27  1.090
C15-H28  1.078

angle       value (degrees)
C2-C1-C15   112.1
C1-C2-S3    112.0
C2-S3-C4    92.1
S3-C4-C5    118.1
S3-C4-C15   110.7
C5-C4-C15   131.1
C4-C5-N6    113.6
C4-C5-C10   123.8
N6-C5-C10   122.6
C5-N6-C7    119.0
N6-C7-C8    123.0
C7-C8-C9    117.9
C8-C9-C10   120.8
C9-C10-C11  119.4